Isomers, computed (gas phase, 298.15 K, ±0.011 eV)

C4H5N3O

isomer	enthalpy above the lowest of these (eV)
O/N=C\c1cnc[nH]1	0.000
O/N=C/c1cnc[nH]1	0.047

C13H18FN5O3S

isomer	enthalpy above the lowest of these (eV)
O=S(=O)(Nc1cnc2[nH]cnc2c1)[C@H]1C[C@@H](NO)CCC[C@@H]1F	0.070
O=S(=O)(Nc1cnc2[nH]cnc2c1)[C@H]1C[C@H](NO)CCC[C@@H]1F	0.000
O=S(=O)(Nc1cnc2[nH]cnc2c1)[C@H]1C[C@@H](NO)CCC[C@H]1F	0.010
O=S(=O)(Nc1cnc2[nH]cnc2c1)[C@H]1C[C@H](NO)CCC[C@H]1F	0.094

C9H15OPS

isomer	enthalpy above the lowest of these (eV)
C#C[C@]1([P@@](C)[C@H](C)S)CCOC1	0.024
C#C[C@]1([P@](C)[C@H](C)S)CCOC1	0.014
C#C[C@]1([P@@](C)[C@@H](C)S)CCOC1	0.000
C#C[C@]1([P@](C)[C@@H](C)S)CCOC1	0.031

C10H11BF3NO2

isomer	enthalpy above the lowest of these (eV)
C/N=C(\CB(O)O)c1ccc(C(F)(F)F)cc1	0.100
C/N=C(/CB(O)O)c1ccc(C(F)(F)F)cc1	0.000

C13H15N3O2S

isomer	enthalpy above the lowest of these (eV)
ON[C@H]1CCC[C@@H](Oc2cc3ccccc3nn2)S1	0.000
ON[C@H]1CCC[C@H](Oc2cc3ccccc3nn2)S1	0.148

C6H11OP

isomer	enthalpy above the lowest of these (eV)
CP(C)[C@H]1C[C@@H]1C=O	0.000
CP(C)[C@H]1C[C@H]1C=O	0.065